**Conformers, calculated (gas phase, atoms numbered as in the SMILES, hydrogens last, from a machine-learned potential, ±0.004 eV)**

C(=N\[C@H]1CC[C@H]2CC[C@@H]2C1)/c1ccccc1

conformer: shape | ΔE (eV)
1: C1-N2-C3-C4 116°; N2-C1-C11-C12 1°; N2 on C3 axial; C7 on C6 equatorial; C8 on C9 equatorial | 0.000
2: C1-N2-C3-C4 121°; N2-C1-C11-C12 180° | 0.162

N=C(CCC(=O)O)OCC(F)F

1: N1-C2-C3-C4 -94°; C2-C3-C4-C5 73°; C3-C4-C5-O6 13°; C4-C5-O7-H18 -178°; N1-C2-O8-C9 0° | 0.000
2: N1-C2-C3-C4 -117°; C2-C3-C4-C5 -179°; C3-C4-C5-O6 2°; C4-C5-O7-H18 -180°; N1-C2-O8-C9 -1° | 0.029
3: N1-C2-C3-C4 -92°; C2-C3-C4-C5 72°; C3-C4-C5-O6 17°; C4-C5-O7-H18 -178°; N1-C2-O8-C9 0° | 0.037
4: N1-C2-C3-C4 91°; C2-C3-C4-C5 60°; C3-C4-C5-O6 80°; C4-C5-O7-H18 171°; N1-C2-O8-C9 -1° | 0.066
5: N1-C2-C3-C4 110°; C2-C3-C4-C5 -59°; C3-C4-C5-O6 132°; C4-C5-O7-H18 -180°; N1-C2-O8-C9 -5° | 0.073